# Conformers (calculated, gas phase, atoms numbered as in the SMILES, hydrogens last, ±0.1 kcal/mol)

## C[C@@H]1O[C@@H]2CCCC[C@H]2C[C@H]1C(C)(C)C

conformer	shape	relative energy (kcal/mol)
1	C10-C11-C12-C13 81°; C1 on C2 equatorial; C5 on C4 equatorial; C8 on C9 equatorial; C12 on C11 equatorial; O3 on C4 equatorial; C10 on C9 equatorial	0.00
2	C10-C11-C12-C13 -157°	6.23

## C[C@@H]1O[C@H]2CCCC[C@@H]2C[C@@H]1C(C)(C)C

conformer	shape	relative energy (kcal/mol)
1	C10-C11-C12-C13 -47°; C1 on C2 axial; C5 on C4 equatorial; C8 on C9 equatorial; C12 on C11 equatorial; O3 on C4 equatorial; C10 on C9 equatorial	0.00
2	C10-C11-C12-C13 73°	6.18
3	C10-C11-C12-C13 49°	6.93

## CCO[C@@H]1COc2c(n[nH]c2C)[C@@H](Cc2cc(O)sc2CC=O)C1

conformer	shape	relative energy (kcal/mol)
1	C1-C2-O3-C4 -175°; C2-O3-C4-C5 -149°; C8-C13-C14-C15 174°; C13-C14-C15-C16 55°; C16-C17-O18-H41 0°	0.00
2	C1-C2-O3-C4 -176°; C2-O3-C4-C5 -150°; C8-C13-C14-C15 176°; C13-C14-C15-C16 51°; C16-C17-O18-H41 1°	0.15
3	C1-C2-O3-C4 -84°; C2-O3-C4-C5 -86°; C8-C13-C14-C15 71°; C13-C14-C15-C16 96°; C16-C17-O18-H41 165°	1.20
4	C1-C2-O3-C4 178°; C2-O3-C4-C5 -89°; C8-C13-C14-C15 76°; C13-C14-C15-C16 -70°; C16-C17-O18-H41 8°	1.78
5	C1-C2-O3-C4 80°; C2-O3-C4-C5 -149°; C8-C13-C14-C15 71°; C13-C14-C15-C16 -68°; C16-C17-O18-H41 9°	2.16

## CCO[C@@H]1COc2c(n[nH]c2C)[C@H](Cc2cc(O)sc2CC=O)C1

conformer	shape	relative energy (kcal/mol)
1	C1-C2-O3-C4 80°; C2-O3-C4-C5 -156°; C8-C13-C14-C15 81°; C13-C14-C15-C16 71°; C16-C17-O18-H41 0°; hydrogen bond N10-H···O23 2.22 Å	0.00
2	C1-C2-O3-C4 175°; C2-O3-C4-C5 -157°; C8-C13-C14-C15 71°; C13-C14-C15-C16 58°; C16-C17-O18-H41 -2°	0.03
3	C1-C2-O3-C4 167°; C2-O3-C4-C5 -173°; C8-C13-C14-C15 -76°; C13-C14-C15-C16 69°; C16-C17-O18-H41 -2°	0.52
4	C1-C2-O3-C4 -179°; C2-O3-C4-C5 -82°; C8-C13-C14-C15 90°; C13-C14-C15-C16 -84°; C16-C17-O18-H41 -1°	0.87
5	C1-C2-O3-C4 -177°; C2-O3-C4-C5 -156°; C8-C13-C14-C15 -180°; C13-C14-C15-C16 110°; C16-C17-O18-H41 163°	1.59

## COC(=O)c1nc(NC(C)=O)co1

conformer	shape	relative energy (kcal/mol)
1	C1-O2-C3-O4 0°; O2-C3-C5-N6 0°; N6-C7-N8-C9 -180°; C7-N8-C9-C10 -179°	0.00
2	C1-O2-C3-O4 0°; O2-C3-C5-N6 180°; N6-C7-N8-C9 180°; C7-N8-C9-C10 179°	0.31
3	C1-O2-C3-O4 0°; O2-C3-C5-N6 0°; N6-C7-N8-C9 180°; C7-N8-C9-C10 0°	4.62
4	C1-O2-C3-O4 0°; O2-C3-C5-N6 -180°; N6-C7-N8-C9 -179°; C7-N8-C9-C10 0°	5.21
5	C1-O2-C3-O4 0°; O2-C3-C5-N6 -1°; N6-C7-N8-C9 -180°; C7-N8-C9-C10 0°	5.71

## CC(=O)NC(=S)C[SiH3]

conformer	shape	relative energy (kcal/mol)
1	C1-C2-N4-C5 180°; C2-N4-C5-S6 -173°; N4-C5-C7-Si8 -77°	0.00
2	C1-C2-N4-C5 178°; C2-N4-C5-S6 178°; N4-C5-C7-Si8 -177°	2.62
3	C1-C2-N4-C5 -2°; C2-N4-C5-S6 0°; N4-C5-C7-Si8 90°	3.04
4	C1-C2-N4-C5 -2°; C2-N4-C5-S6 179°; N4-C5-C7-Si8 -89°	5.41